Bond lengths and angles, computed (gas phase, atoms numbered as in the SMILES, hydrogens last)

CC[C@H]1CCC[C@H](Cc2ccccc2)O1

| bond | length (Å) |
| --- | --- |
| C1-C2 | 1.522 |
| C2-C3 | 1.526 |
| C3-C4 | 1.525 |
| C4-C5 | 1.526 |
| C5-C6 | 1.525 |
| C6-C7 | 1.520 |
| C7-C8 | 1.521 |
| C8-C9 | 1.503 |
| C9:C10 | 1.394 |
| C10:C11 | 1.391 |
| C11:C12 | 1.390 |
| C12:C13 | 1.391 |
| C13:C14 | 1.390 |
| C7-O15 | 1.420 |
| O15-C3 | 1.428 |
| C14:C9 | 1.395 |

| angle | value (degrees) |
| --- | --- |
| C1-C2-C3 | 112.5 |
| C2-C3-C4 | 113.5 |
| C2-C3-O15 | 112.4 |
| C4-C3-O15 | 110.1 |
| C3-C4-C5 | 111.6 |
| C4-C5-C6 | 110.0 |
| C5-C6-C7 | 110.1 |
| C6-C7-C8 | 113.0 |
| C6-C7-O15 | 110.4 |
| C8-C7-O15 | 106.3 |
| C7-C8-C9 | 112.2 |
| C8-C9-C10 | 120.5 |
| C8-C9-C14 | 120.9 |
| C10-C9-C14 | 118.6 |

CC[C@H]1CCC[C@@H](O)O1

| bond | length (Å) |
| --- | --- |
| C1-C2 | 1.521 |
| C2-C3 | 1.514 |
| C3-C4 | 1.520 |
| C4-C5 | 1.525 |
| C5-C6 | 1.525 |
| C6-C7 | 1.510 |
| C7-O8 | 1.390 |
| C7-O9 | 1.414 |
| O9-C3 | 1.426 |

| angle | value (degrees) |
| --- | --- |
| C1-C2-C3 | 113.0 |
| C2-C3-C4 | 113.2 |
| C2-C3-O9 | 107.3 |
| C4-C3-O9 | 109.9 |
| C3-C4-C5 | 110.6 |
| C4-C5-C6 | 110.2 |
| C5-C6-C7 | 109.5 |
| C6-C7-O8 | 109.0 |
| C6-C7-O9 | 111.2 |
| O8-C7-O9 | 107.7 |
| C7-O9-C3 | 112.3 |